# Conformers, calculated (gas phase, atoms numbered as in the SMILES, hydrogens last, ±0.1 kcal/mol)

## FC(F)(F)O[P@@H]CBr

conformer  shape                                                  energy above the lowest (kcal/mol)
1          F1-C2-O5-P6 -56°; C2-O5-P6-C7 112°; O5-P6-C7-Br8 162°  0.00
2          F1-C2-O5-P6 -174°; C2-O5-P6-C7 105°; O5-P6-C7-Br8 49°  1.01
3          F1-C2-O5-P6 62°; C2-O5-P6-C7 135°; O5-P6-C7-Br8 -80°   1.40
4          F1-C2-O5-P6 177°; C2-O5-P6-C7 -74°; O5-P6-C7-Br8 -70°  1.74

11
FC(F)(F)O[P@@H]CBr conformer 1, 0.00 kcal/mol
F -0.0754 -1.1688 1.8254
C -1.2232 -0.7160 1.3042
F -1.7291 0.1563 2.1745
F -2.0593 -1.7338 1.2031
O -1.0428 -0.1814 0.0871
P 0.0830 1.0725 -0.0847
C 1.3286 0.1776 -1.0885
Br 2.4095 1.5939 -1.8602
H -0.5824 1.6327 -1.1899
H 1.9833 -0.4276 -0.4702
H 0.9077 -0.4053 -1.9007

11
FC(F)(F)O[P@@H]CBr conformer 2, 1.01 kcal/mol
F 1.5152 2.3151 0.6618
C 1.4913 1.0266 0.3799
F 1.3509 0.3473 1.5260
F 2.6736 0.6871 -0.1314
O 0.4774 0.7886 -0.4678
P 0.1288 -0.8031 -0.8742
C -1.3902 -1.0677 0.1043
Br -2.7496 0.3024 -0.0660
H -0.5209 -0.4474 -2.0699
H -1.1419 -1.1421 1.1594
H -1.8347 -2.0067 -0.2222

11
FC(F)(F)O[P@@H]CBr conformer 3, 1.40 kcal/mol
F -1.1131 -1.1823 -2.2215
C -0.0133 -1.2148 -1.4651
F 1.0180 -1.4832 -2.2453
F -0.1596 -2.2163 -0.6009
O 0.2108 -0.0369 -0.8538
P -0.9275 0.5350 0.2444
C 0.2566 1.0427 1.5404
Br 0.8306 -0.5018 2.5602
H -1.0137 1.8299 -0.3198
H 1.1492 1.5048 1.1309
H -0.2379 1.7230 2.2304

11
FC(F)(F)O[P@@H]CBr conformer 4, 1.74 kcal/mol
F -1.8189 -0.4886 2.1230
C -0.6665 -0.4805 1.4813
F 0.1910 -1.2535 2.1505
F -0.1770 0.7638 1.5200
O -0.8659 -0.9198 0.2288
P 0.3163 -0.9989 -0.9509
C 0.5373 0.7648 -1.4102
Br -1.0378 1.3880 -2.3524
H 1.4517 -1.0340 -0.1034
H 1.3699 0.8214 -2.1096
H 0.7000 1.4373 -0.5770

## FC(F)(F)O[P@@H]Cc1ccccc1

conformer  shape                                                                   energy above the lowest (kcal/mol)
1          F1-C2-O5-P6 67°; C2-O5-P6-C7 115°; O5-P6-C7-C8 162°; P6-C7-C8-C9 86°    0.00
2          F1-C2-O5-P6 -177°; C2-O5-P6-C7 116°; O5-P6-C7-C8 163°; P6-C7-C8-C9 84°  0.00
3          F1-C2-O5-P6 178°; C2-O5-P6-C7 -78°; O5-P6-C7-C8 168°; P6-C7-C8-C9 80°   0.24
4          F1-C2-O5-P6 -55°; C2-O5-P6-C7 104°; O5-P6-C7-C8 47°; P6-C7-C8-C9 89°    0.38
5          F1-C2-O5-P6 -59°; C2-O5-P6-C7 135°; O5-P6-C7-C8 -76°; P6-C7-C8-C9 94°   0.47